Isomers, computed (isolated molecules, 298.15 K, ±0.3 kcal/mol):

**C15H19OP**

isomer,relative enthalpy (kcal/mol)
COc1ccc([C@H]2C=C[C@@H](P(C)C)C=C2)cc1,0.3
COc1ccc([C@H]2C=C[C@H](P(C)C)C=C2)cc1,0.0

**C10H13BN2O4**

isomer,relative enthalpy (kcal/mol)
CN(/C=C\B(O)O)Cc1ccc([N+](=O)[O-])cc1,4.0
CN(/C=C/B(O)O)Cc1ccc([N+](=O)[O-])cc1,0.0

**C6H13N3O**

isomer,relative enthalpy (kcal/mol)
ON[C@@H]1CN[C@H]2NCC[C@H]21,23.6
C1N[C@@H]2NCOCC[C@H]2N1,3.2
CN(C)N1C[C@@H](N)CC1=O,0.0

**C8H14N2O5S**

isomer,relative enthalpy (kcal/mol)
CCO[C@@]1(SC)O[C@@H](/C=N/O)C[C@H]1[N+](=O)[O-],1.3
CCO[C@@]1(SC)O[C@@H](/C=N\O)C[C@@H]1[N+](=O)[O-],0.2
CCO[C@@]1(SC)O[C@H](/C=N/O)C[C@@H]1[N+](=O)[O-],0.1
CCO[C@@]1(SC)O[C@@H](/C=N/O)C[C@@H]1[N+](=O)[O-],0.0